## Computed enthalpies of isomers (gas phase, 298.15 K)

### C11H10F3NO2S (±1.2 kJ/mol)

isomer,enthalpy above the lowest of these (kJ/mol)
C[S@](=O)/C=N/C(=O)Cc1ccc(C(F)(F)F)cc1,6
C[S@](=O)/C=N\C(=O)Cc1ccc(C(F)(F)F)cc1,0

### C10H9F3O2S (±3 kJ/mol)

isomer,enthalpy above the lowest of these (kJ/mol)
FC(F)(F)COC(=S)COc1ccccc1,164
FC(F)(F)CC(=S)OCOc1ccccc1,139
FC(F)(F)OCC(=S)OCc1ccccc1,131
O=C(COC(F)(F)F)SCc1ccccc1,73
O=C(O)[C@H](S)Cc1ccc(C(F)(F)F)cc1,0

### C9H14ClNO2S2 (±1 kJ/mol)

isomer,enthalpy above the lowest of these (kJ/mol)
O=C(NC[C@]1(Cl)COSC1)[C@H]1CCCS1,1
O=C(NC[C@]1(Cl)COSC1)[C@@H]1CCCS1,0